## Electron affinities of radicals, computed (gas phase, 298.15 K, machine-learned potential, ±0.03 eV)

radical: anion; electron affinity (eV)
[CH2]C(=O)Nc1ccc(C(=O)OC)nn1: [CH2-]C(=O)Nc1ccc(C(=O)OC)nn1; 2.472
[CH2]C(=O)Oc1ccc(C(=O)OC)nn1: [CH2-]C(=O)Oc1ccc(C(=O)OC)nn1; 2.722
COC(=O)c1ccc([N]C(C)=O)nn1: COC(=O)c1ccc([N-]C(C)=O)nn1; 3.426